**Geometry and vibrations (computed, gas phase, Å, at the energy minimum)**

OCNC(=S)NCl, C2H5ClN2OS:

12
OCNC(=S)NCl
H -1.6260 -1.5728 -0.3799
H -1.1338 0.6398 -2.0071
O -1.9421 -0.8073 -0.8749
S 0.7829 -1.8404 0.6394
H 1.8888 0.0109 2.1752
Cl 1.5101 2.1755 1.5411
N 1.1363 0.5075 1.7201
H -0.1122 -0.8101 -1.8206
N -0.0738 0.5202 -0.2515
C -0.8046 -0.1339 -1.3208
H -0.2311 1.4988 -0.0744
C 0.6056 -0.1884 0.6535

Vibrational wavenumbers, cm⁻¹: 76, 124, 146, 194, 270, 358, 430, 477, 526, 540, 626, 660, 786, 822, 1005, 1102, 1118, 1188, 1306, 1347, 1408, 1438, 1473, 1505, 1571, 3073, 3151, 3586, 3608, 3751
Zero-point energy: 225.3 kJ/mol
Entropy at 298.15 K (vibrations below 60 cm^-1 counted as 60): 372.0 J/(mol K)
Rotational constants (GHz): 2.756, 1.110, 0.831

OCNC(=S)NOC(F)(F)F, C3H5F3N2O2S:

16
OCNC(=S)NOC(F)(F)F
C -0.1504 2.1173 -0.9396
F 1.1261 -3.2363 1.1581
S -1.9472 -0.2321 -1.7137
O 0.2021 -1.2116 1.3409
C 1.3587 -1.9475 1.3372
H -2.0497 2.2824 -0.9426
H -1.2945 -1.9459 0.2583
F 2.1997 -1.5434 0.3965
C -0.7484 -0.2040 -0.5720
F 1.9109 -1.7618 2.5191
H -0.1294 1.9268 -2.0117
N -0.4637 -1.3925 0.0979
O -1.3174 2.7794 -0.5589
N 0.0227 0.8394 -0.2711
H 0.6869 2.7460 -0.6541
H 0.5938 0.7837 0.5557

Vibrational wavenumbers, cm⁻¹: 43, 61, 68, 112, 133, 209, 248, 296, 325, 437, 455, 495, 508, 523, 592, 620, 640, 660, 677, 746, 819, 900, 1006, 1053, 1103, 1118, 1196, 1244, 1259, 1306, 1328, 1374, 1420, 1451, 1485, 1507, 1577, 3076, 3152, 3570, 3619, 3756
Zero-point energy: 276.1 kJ/mol
Entropy at 298.15 K (vibrations below 60 cm^-1 counted as 60): 439.8 J/(mol K)
Rotational constants (GHz): 1.805, 0.498, 0.430